# Bonds broken and formed (computed, gas phase, 298.15 K, bond dissociation enthalpies in kJ/mol, machine-learned potential, ±2 kJ/mol)

Cc1nc(-c2ccccc2)c[nH]1 + Br -> CBr + c1ccc(-c2c[nH]cn2)cc1; broken C-C in Cc1nc(-c2ccccc2)c[nH]1 460.4, Br-H in Br 364.7; formed C-Br in CBr 293.5, C-H in c1ccc(-c2c[nH]cn2)cc1 488.6; ΔH 825.1 - 782.1 = 43.0 kJ/mol